Vibrations, computed (isolated molecules, harmonic)

**C#Cc1ccncc1F, C7H4FN**

Vibrational wavenumbers, cm⁻¹: 124, 130, 236, 354, 366, 448, 473, 550, 595, 608, 651, 669, 749, 756, 851, 859, 934, 989, 1071, 1182, 1225, 1240, 1288, 1314, 1450, 1525, 1601, 1645, 2177, 3189, 3193, 3218, 3463
Zero-point energy: 2.425 eV
Entropy at 298.15 K (vibrations below 60 cm^-1 counted as 60): 351.5 J/(mol K)
Rotational constants (GHz): 3.042, 1.501, 1.005

**CS(=O)(=O)[C@H]1C[N@]1CN, C4H10N2O2S**

Vibrational wavenumbers, cm⁻¹: 50, 102, 131, 169, 188, 224, 257, 307, 324, 388, 402, 503, 519, 534, 718, 793, 833, 870, 914, 940, 974, 985, 1033, 1068, 1093, 1114, 1133, 1167, 1180, 1249, 1268, 1342, 1349, 1373, 1386, 1436, 1454, 1462, 1501, 1529, 1653, 2981, 3038, 3066, 3123, 3163, 3172, 3185, 3235, 3515, 3605
Zero-point energy: 4.216 eV
Entropy at 298.15 K (vibrations below 60 cm^-1 counted as 60): 409.6 J/(mol K)
Rotational constants (GHz): 2.477, 0.997, 0.859

**Br[C@]12CCCO[C@@H]1N[C@H](SCc1cnno1)CC2, C11H16BrN3O2S**

Vibrational wavenumbers, cm⁻¹: 28, 37, 45, 73, 115, 128, 148, 175, 197, 214, 233, 284, 309, 313, 331, 357, 366, 385, 442, 482, 502, 512, 554, 597, 626, 630, 644, 690, 746, 755, 782, 791, 849, 863, 867, 873, 884, 908, 933, 938, 981, 1017, 1024, 1045, 1048, 1072, 1105, 1133, 1143, 1150, 1160, 1179, 1186, 1194, 1211, 1238, 1249, 1250, 1274, 1288, 1312, 1328, 1342, 1363, 1365, 1369, 1386, 1388, 1395, 1412, 1416, 1425, 1449, 1472, 1476, 1486, 1489, 1492, 1510, 1618, 2835, 2950, 2988, 3013, 3019, 3058, 3068, 3084, 3092, 3096, 3110, 3118, 3126, 3148, 3293, 3516
Zero-point energy: 7.474 eV
Entropy at 298.15 K (vibrations below 60 cm^-1 counted as 60): 542.3 J/(mol K)
Rotational constants (GHz): 0.503, 0.213, 0.192

**Br[C@]12CCCO[C@@H]1N[C@@H](SCc1cnno1)CC2, C11H16BrN3O2S**

Vibrational wavenumbers, cm⁻¹: 22, 37, 73, 85, 98, 132, 134, 145, 195, 210, 264, 285, 311, 328, 344, 364, 376, 400, 456, 475, 499, 512, 584, 590, 615, 635, 655, 691, 719, 747, 761, 788, 841, 858, 865, 870, 888, 903, 920, 937, 983, 1014, 1026, 1044, 1048, 1064, 1102, 1108, 1138, 1150, 1152, 1159, 1178, 1182, 1215, 1238, 1245, 1254, 1268, 1281, 1312, 1325, 1356, 1362, 1372, 1377, 1383, 1386, 1388, 1398, 1419, 1423, 1447, 1474, 1483, 1486, 1488, 1493, 1511, 1621, 2954, 2993, 3014, 3030, 3050, 3057, 3071, 3084, 3090, 3092, 3100, 3108, 3123, 3149, 3302, 3495
Zero-point energy: 7.481 eV
Entropy at 298.15 K (vibrations below 60 cm^-1 counted as 60): 540.8 J/(mol K)
Rotational constants (GHz): 0.544, 0.223, 0.180

**COC(=O)c1cccc(S(=O)(=O)NCCO)c1, C10H13NO5S**

Vibrational wavenumbers, cm⁻¹: 15, 31, 47, 70, 95, 99, 114, 151, 162, 194, 206, 212, 250, 274, 293, 325, 334, 351, 388, 433, 452, 483, 502, 516, 587, 598, 654, 675, 698, 764, 768, 837, 843, 874, 931, 945, 969, 970, 1010, 1015, 1016, 1097, 1103, 1111, 1116, 1141, 1160, 1182, 1186, 1206, 1214, 1227, 1272, 1300, 1306, 1337, 1340, 1380, 1403, 1446, 1454, 1464, 1479, 1497, 1508, 1510, 1514, 1522, 1627, 1646, 1782, 3015, 3030, 3068, 3080, 3124, 3151, 3184, 3197, 3211, 3217, 3221, 3552, 3864
Zero-point energy: 6.360 eV
Entropy at 298.15 K (vibrations below 60 cm^-1 counted as 60): 556.2 J/(mol K)
Rotational constants (GHz): 0.603, 0.240, 0.222

**CO/C(Cc1ccco1)=N/Cc1cccs1, C12H13NO2S**

Vibrational wavenumbers, cm⁻¹: 21, 34, 46, 56, 60, 85, 182, 195, 199, 224, 247, 281, 323, 360, 397, 467, 490, 568, 573, 607, 626, 637, 672, 697, 705, 739, 765, 779, 813, 827, 853, 870, 876, 900, 909, 926, 960, 1015, 1029, 1057, 1061, 1096, 1103, 1106, 1160, 1185, 1186, 1198, 1226, 1233, 1243, 1265, 1280, 1321, 1351, 1372, 1399, 1431, 1475, 1484, 1485, 1490, 1508, 1514, 1543, 1581, 1637, 1730, 3016, 3057, 3067, 3070, 3118, 3136, 3170, 3204, 3221, 3251, 3256, 3267, 3292
Zero-point energy: 6.252 eV
Entropy at 298.15 K (vibrations below 60 cm^-1 counted as 60): 518.0 J/(mol K)
Rotational constants (GHz): 0.614, 0.483, 0.334